# Deprotonation enthalpies of C#CCC(=O)OC(C)C, calculated (gas phase, 298.15 K, machine-learned potential, ±0.02 eV)

ion formed,atom,deprotonation enthalpy (eV)
C#C[CH-]C(=O)OC(C)C,C,15.283
[C-]#CCC(=O)OC(C)C,C,16.259